# Electron affinities of radicals (calculated, isolated molecules, 298.15 K, ±0.5 kcal/mol)

radical,anion,electron affinity (kcal/mol)
[NH]CC(=C=O)Cc1ccccc1,[NH-]CC(=C=O)Cc1ccccc1,35.0
[NH]C=CBr,[NH-]C=CBr,38.6
[O]OC(=O)CC(=O)OCS,O=C(CC(=O)OCS)O[O-],63.8
O=C(CC(=O)OC[S])OO,O=C(CC(=O)OC[S-])OO,65.9
O=C([CH]C(=O)OCS)OO,O=C([CH-]C(=O)OCS)OO,79.9